**Conformers (calculated, isolated molecules, atoms numbered as in the SMILES, hydrogens last, from a machine-learned potential, ±0.1 kcal/mol)**

COC(=O)[C@@H]1NC[C@H]1Oc1ncc2ccccc2n1

| conformer | shape | relative energy (kcal/mol) |
| --- | --- | --- |
| 1 | C1-O2-C3-O4 1°; O2-C3-C5-N6 60°; C7-C8-O9-C10 166°; C8-O9-C10-N11 177° | 0.00 |
| 2 | C1-O2-C3-O4 0°; O2-C3-C5-N6 179°; C7-C8-O9-C10 -79°; C8-O9-C10-N11 -180° | 0.17 |
| 3 | C1-O2-C3-O4 3°; O2-C3-C5-N6 -140°; C7-C8-O9-C10 177°; C8-O9-C10-N11 -3° | 1.09 |
| 4 | C1-O2-C3-O4 -1°; O2-C3-C5-N6 60°; C7-C8-O9-C10 168°; C8-O9-C10-N11 -4° | 1.91 |

COCNS(=O)(=O)CO

| conformer | shape | relative energy (kcal/mol) |
| --- | --- | --- |
| 1 | C1-O2-C3-N4 -179°; O2-C3-N4-S5 77°; C3-N4-S5-O6 -178°; N4-S5-C8-O9 -42°; S5-C8-O9-H18 77°; hydrogen bond O9-H···O2 1.98 Å | 0.00 |
| 2 | C1-O2-C3-N4 178°; O2-C3-N4-S5 -85°; C3-N4-S5-O6 -170°; N4-S5-C8-O9 -64°; S5-C8-O9-H18 60°; hydrogen bond O9-H···O2 1.85 Å | 0.07 |
| 3 | C1-O2-C3-N4 70°; O2-C3-N4-S5 -106°; C3-N4-S5-O6 16°; N4-S5-C8-O9 65°; S5-C8-O9-H18 60° | 1.17 |
| 4 | C1-O2-C3-N4 -69°; O2-C3-N4-S5 118°; C3-N4-S5-O6 -33°; N4-S5-C8-O9 64°; S5-C8-O9-H18 58° | 1.38 |
| 5 | C1-O2-C3-N4 -71°; O2-C3-N4-S5 136°; C3-N4-S5-O6 146°; N4-S5-C8-O9 71°; S5-C8-O9-H18 55° | 2.32 |

CSc1cccc(C2CC2)c1

| conformer | shape | relative energy (kcal/mol) |
| --- | --- | --- |
| 1 | C1-S2-C3-C4 57°; C6-C7-C8-C9 35° | 0.00 |
| 2 | C1-S2-C3-C4 127°; C6-C7-C8-C9 55° | 0.90 |
| 3 | C1-S2-C3-C4 -125°; C6-C7-C8-C9 57° | 0.96 |
| 4 | C1-S2-C3-C4 59°; C6-C7-C8-C9 125° | 0.99 |
| 5 | C1-S2-C3-C4 59°; C6-C7-C8-C9 -55° | 1.00 |

O=C(CCO)OCCO

| conformer | shape | relative energy (kcal/mol) |
| --- | --- | --- |
| 1 | O1-C2-C3-C4 -10°; C2-C3-C4-O5 63°; C3-C4-O5-H14 -64°; O1-C2-O6-C7 0°; C2-O6-C7-C8 176°; hydrogen bond O5-H···O1 2.14 Å | 0.00 |
| 2 | O1-C2-C3-C4 11°; C2-C3-C4-O5 -64°; C3-C4-O5-H14 65°; O1-C2-O6-C7 -3°; C2-O6-C7-C8 73°; hydrogen bond O5-H···O1 2.17 Å; hydrogen bond O9-H···O1 1.94 Å | 0.18 |
| 3 | O1-C2-C3-C4 -130°; C2-C3-C4-O5 48°; C3-C4-O5-H14 63°; O1-C2-O6-C7 12°; C2-O6-C7-C8 113°; hydrogen bond O9-H···O5 2.01 Å | 0.90 |
| 4 | O1-C2-C3-C4 162°; C2-C3-C4-O5 71°; C3-C4-O5-H14 -64°; O1-C2-O6-C7 -4°; C2-O6-C7-C8 71°; hydrogen bond O9-H···O1 1.93 Å | 2.03 |
| 5 | O1-C2-C3-C4 38°; C2-C3-C4-O5 68°; C3-C4-O5-H14 -163°; O1-C2-O6-C7 -4°; C2-O6-C7-C8 73°; hydrogen bond O9-H···O1 1.91 Å | 2.09 |

C[Si](C)(C)[C@@H]1Cc2c(nnn2C#N)[C@@H](Br)CS1

| conformer | shape | relative energy (kcal/mol) |
| --- | --- | --- |
| 1 | C1-Si2-C5-C6 -177° | 0.00 |
| 2 | C1-Si2-C5-C6 53° | 1.00 |
| 3 | C1-Si2-C5-C6 75° | 1.20 |

C[Si](C)(C)[C@@H]1Cc2c(nnn2C#N)[C@H](Br)CS1

| conformer | shape | relative energy (kcal/mol) |
| --- | --- | --- |
| 1 | C1-Si2-C5-C6 70° | 0.00 |
| 2 | C1-Si2-C5-C6 -51° | 1.76 |
| 3 | C1-Si2-C5-C6 63° | 3.44 |